Reaction thermochemistry (calculated, gas phase, 298.15 K, machine-learned potential, ±0.8 kcal/mol)

reaction,type,reaction enthalpy (kcal/mol)
COc1ccc(-c2cc[nH]n2)cc1 + ClCl (chlorine) → COc1ccc(-c2cc[nH]n2)c(Cl)c1 + Cl (hydrogen chloride),chlorination of the aromatic ring,-27.7
COc1ccc(-c2cc[nH]n2)cc1 + ClCl (chlorine) → COc1ccc(-c2cc(Cl)[nH]n2)cc1 + Cl (hydrogen chloride),chlorination of the aromatic ring,-26.4
COc1ccc(-c2cc[nH]n2)cc1 + O[N+](=O)[O-] (nitric acid) → COc1ccc(-c2cc([N+](=O)[O-])[nH]n2)cc1 + O (water),nitration of the aromatic ring with nitric acid,-26.7
COc1ccc(-c2cc[nH]n2)cc1 + O[N+](=O)[O-] (nitric acid) → COc1ccc(-c2cc[nH]n2)cc1[N+](=O)[O-] + O (water),nitration of the aromatic ring with nitric acid,-25.5
CP(C)c1cc(C2CO2)n[nH]1 + ClCl (chlorine) → CP(CCl)c1cc(C2CO2)n[nH]1 + Cl (hydrogen chloride),chlorination of a saturated carbon,-26.9
CP(C)c1cc(C2CO2)n[nH]1 + O[N+](=O)[O-] (nitric acid) → CP(C)c1[nH]nc(C2CO2)c1[N+](=O)[O-] + O (water),nitration of the aromatic ring with nitric acid,-26.6
CP(C)c1cc(C2CO2)n[nH]1 + ClCl (chlorine) → CP(C)c1cc(C2(Cl)CO2)n[nH]1 + Cl (hydrogen chloride),chlorination of a saturated carbon,-29.6
CP(C)c1cc(C2CO2)n[nH]1 + O (water) → CP(C)c1cc(C(O)CO)n[nH]1,opening of the epoxide with water,-23.8
CP(C)c1cc(CC(=O)O)[nH]n1 + ClCl (chlorine) → CP(C)c1n[nH]c(CC(=O)O)c1Cl + Cl (hydrogen chloride),chlorination of the aromatic ring,-27.7
CP(C)c1cc(CC(=O)O)[nH]n1 + ClCl (chlorine) → CP(CCl)c1cc(CC(=O)O)[nH]n1 + Cl (hydrogen chloride),chlorination of a saturated carbon,-26.7
CP(C)c1cc(CC(=O)O)[nH]n1 + CO (methanol) → COC(=O)Cc1cc(P(C)C)n[nH]1 + O (water),esterification with methanol,-5.2
CP(C)c1cc(CC(=O)O)[nH]n1 + C (methane) → CC(=O)O (acetic acid) + Cc1cc(P(C)C)n[nH]1,exchange of groups with methane,2.1
CP(C)c1cc(CC(=O)O)n[nH]1 + ClCl (chlorine) → CP(CCl)c1cc(CC(=O)O)n[nH]1 + Cl (hydrogen chloride),chlorination of a saturated carbon,-27.0
CP(C)c1cc(CC(=O)O)n[nH]1 + CN (methylamine) → CNC(=O)Cc1cc(P(C)C)[nH]n1 + O (water),condensation of the acid with methylamine,-8.8
CP(C)c1cc(CC(=O)O)n[nH]1 + C (methane) → CCc1cc(P(C)C)[nH]n1 + O=CO (formic acid),exchange of groups with methane,8.8
CP(C)c1cc(CC(=O)O)n[nH]1 + ClCl (chlorine) → CP(C)c1[nH]nc(CC(=O)O)c1Cl + Cl (hydrogen chloride),chlorination of the aromatic ring,-27.7